**Geometry (computed, isolated molecules, Å, at the energy minimum)**

26
C10H12O3S
O 3.5312 1.2492 0.5139
C -3.0782 -1.3091 0.0564
C -3.9567 -1.7536 -2.0306
C -4.2193 -1.6913 -0.6871
C 1.0476 0.0480 1.3554
H -4.6400 -2.0158 -2.8210
H -5.1839 -1.9070 -0.2557
C -1.9785 -1.0901 -0.7399
H -0.4145 -1.5245 1.5815
O 0.1240 2.1585 0.7271
H -1.0966 0.0962 1.5674
S -2.3416 -1.3511 -2.3990
H 2.4301 2.9674 0.1213
C -0.3289 -0.5371 1.1228
H 1.8193 -0.5202 0.8411
H 1.3048 0.0224 2.4180
C 3.5165 0.9083 -0.8634
H 2.7198 2.5514 1.8185
H 4.3226 0.1983 -1.0218
O 0.2383 -0.5025 -1.1996
H -3.0655 -1.1943 1.1294
H 3.6904 1.7959 -1.4774
H 2.5671 0.4533 -1.1567
C 2.4949 2.1390 0.8327
C 1.1178 1.4946 0.9225
C -0.6207 -0.6860 -0.3559

Structure: COCC(=O)CCC(=O)c1cccs1

30
C11H13BO5
H 0.2924 -5.1342 4.6871
H -1.9748 -2.7196 5.3942
C -0.6199 1.3937 -0.6476
H -1.2534 1.3240 0.2251
H -1.3233 -0.8746 0.9436
H -0.1713 0.0506 1.8531
O -1.4073 -3.4998 5.3970
H 1.9178 -0.1943 -2.2061
O -0.2395 3.6386 -3.4429
H 1.6248 1.6824 -3.7794
H -1.5539 3.2044 -1.3419
O 1.4642 -1.5462 -0.2202
H 1.6151 3.8982 -4.3381
H 0.4417 2.9374 -5.2740
C 0.5965 -0.7275 0.0197
C 0.5623 3.7872 -4.6009
O -1.6410 -1.3913 3.6018
C -0.7984 2.4526 -1.5181
O 0.2818 -4.4394 4.0246
C 0.9928 1.6123 -2.9082
H 0.2133 4.6897 -5.0901
B -0.6193 -3.4693 4.3007
C 0.0600 -2.0793 2.0706
H 1.1084 -2.0774 2.3806
C 0.3642 0.4279 -0.8885
C 1.1600 0.5543 -2.0244
C 0.0083 2.5676 -2.6525
C -0.7878 -2.2192 3.3025
H -0.0384 -2.9950 1.4823
C -0.2753 -0.8540 1.2499

Structure: COc1ccc(C(=O)CCC(=O)B(O)O)cc1

31
C13H14O4
O 1.9347 3.7160 -2.7734
H 2.6722 0.1551 0.4463
C 1.4908 3.2382 -0.4945
O 0.9859 3.7097 0.5008
H -0.3153 4.9017 -2.9726
O -1.6807 -4.2521 1.7493
C -2.8481 -4.7772 1.1406
C -0.0142 -2.6305 1.8493
H -1.5212 -0.7210 -1.1425
H 1.7405 1.2976 1.4019
H -0.2791 5.2579 -1.2166
C -1.1077 -1.2662 -0.3061
H -3.0958 -5.6733 1.6985
H 2.7561 1.8080 -1.4497
H 1.4754 -1.1139 1.8826
H -0.9758 3.7505 -1.7756
C 0.6578 0.4660 -0.2274
C 1.1350 3.8093 -1.8698
H 0.3897 -3.1778 2.6883
C -1.7191 -2.4279 0.1445
O 0.1328 1.0919 -1.1341
C -1.1689 -3.1141 1.2285
C 1.9511 0.9701 0.3807
C 2.5066 2.1237 -0.4402
C 0.0471 -0.7759 0.3000
H -3.6752 -4.0691 1.2014
H -2.6102 -2.7850 -0.3473
H -2.6634 -5.0355 0.0972
C 0.5856 -1.4749 1.3869
H 3.4094 2.5138 0.0312
C -0.1957 4.4847 -1.9782

Structure: COc1ccc(C(=O)CCC(=O)C(C)=O)cc1